Geometry (computed, gas phase, Å, at the energy minimum)

**C(=N/c1cccc2ccccc12)/[C@H]1CCc2ocnc21, C17H14N2O**

34
C(=N/c1cccc2ccccc12)/[C@H]1CCc2ocnc21
H 1.1530 1.9234 -0.3667
H 0.0822 -0.8983 -2.6675
N 3.2385 0.5491 -1.1889
C -4.2537 0.7957 2.2425
H 0.3574 -3.0177 -1.3596
C -1.9761 0.9852 0.6178
H -3.0524 -0.2839 -0.7510
C 0.2653 1.8516 0.2481
C -0.9188 2.4579 2.2668
H 2.3330 -3.2656 -2.6943
H -5.0574 -0.4551 0.6735
C 4.3561 0.1549 -1.7075
C -3.0923 0.2170 0.2055
H -5.1358 0.7144 2.8622
C 2.5434 -2.9581 -1.6692
H 5.2282 0.7440 -1.9263
H 1.0353 3.1531 1.7823
H 1.3011 -3.0356 0.1181
H -0.9703 2.9843 3.2105
C 3.2225 -1.6430 -1.6119
C -4.2071 0.1269 1.0001
C 1.2408 -2.6022 -0.8776
C -2.0251 1.6712 1.8585
N -0.7782 0.4286 -1.4246
C 0.0872 -0.4724 -1.6630
C 0.1938 2.5493 1.4728
H 3.0979 -3.7621 -1.1881
C 2.5028 -0.6277 -1.1203
H -3.2210 2.0718 3.6072
H 0.8718 -0.7667 0.2965
O 4.4375 -1.1763 -2.0059
C -0.7926 1.0781 -0.1719
C -3.1885 1.5519 2.6586
C 1.1214 -1.0436 -0.7265

Rotational constants (GHz): 0.838, 0.190, 0.167

**C(=N\c1cccc2ccccc12)/[C@H]1CCc2ocnc21, C17H14N2O**

34
C(=N\c1cccc2ccccc12)/[C@H]1CCc2ocnc21
H 1.0513 -2.0593 0.6267
C 2.7596 -0.0532 2.7587
C 1.0720 1.2278 1.5263
H 3.2907 2.3347 3.8763
H 3.5608 -0.0755 3.4850
C 1.8697 3.5624 2.8607
C 0.8354 3.6075 1.9009
C -1.2607 -0.7819 -0.0616
N -0.3378 0.0917 -0.0970
H -0.3453 2.4923 0.5110
C -2.0418 -2.1007 -1.9629
C 2.4955 2.3759 3.1435
H 2.8775 -2.1306 2.3052
C -1.3797 -0.3272 -3.4243
H 0.3529 4.5488 1.6791
O -1.1959 -2.9197 -3.8159
C -2.2095 0.2287 -2.2253
H 2.1690 4.4679 3.3695
H -0.3344 -0.0210 -3.3672
H -3.2174 0.4467 -2.5742
C 1.3302 -1.1596 1.1587
H -3.2937 -0.8922 -0.6631
H -1.7824 0.0012 -4.3804
C -2.3092 -0.8781 -1.1343
C 0.4427 2.4659 1.2492
N -2.0381 -3.4798 -1.8006
C 2.1168 1.1802 2.4843
H -1.7722 1.1369 -1.8215
C 2.3770 -1.1939 2.1045
C -1.5367 -1.7779 -3.1599
H -1.3774 -4.9077 -3.2383
C 0.6784 0.0198 0.8788
C -1.5410 -3.8934 -2.9218
H -1.3061 -1.5370 0.7300

Rotational constants (GHz): 0.838, 0.174, 0.153

**CC[C@H]1CO[C@H](C=O)C1, C7H12O2**

21
CC[C@H]1CO[C@H](C=O)C1
H -0.9018 -0.2587 2.7273
O -3.1352 0.4573 1.0220
H 0.7934 2.3537 -1.1471
H 0.2145 1.4486 -2.5414
H 1.9051 1.9362 -2.4465
H 0.4369 -2.4796 -0.3240
C 1.3906 0.2692 -1.1591
C -2.4785 -0.5058 1.3313
H -0.6323 -0.4413 -1.0502
C -0.9965 -0.4548 1.6553
H -0.8830 1.3932 0.5350
C 0.5199 -1.6091 0.3241
H 2.2296 0.4187 -0.4736
C 1.0587 1.5771 -1.8637
H -2.9217 -1.5147 1.3993
H 1.5257 -1.5851 0.7575
C -0.2409 0.5590 0.8074
H 0.6273 0.9392 1.3488
C 0.2174 -0.2934 -0.3756
O -0.4466 -1.7401 1.3679
H 1.7174 -0.4697 -1.8948

Rotational constants (GHz): 2.570, 1.121, 0.864

**O=C(Nc1conn1)Nc1cccc2c1NCC2, C11H11N5O2**

29
O=C(Nc1conn1)Nc1cccc2c1NCC2
C -0.1841 -2.1394 -0.8690
C -1.3082 2.1340 0.8674
C 2.7654 0.1748 2.0837
N -1.9953 -0.1030 -4.5041
N -1.6189 0.1178 -3.3184
H 0.2214 3.5633 1.5110
H -1.1700 2.5768 -0.1183
N 0.2253 -1.9922 0.4545
H 3.7822 0.0805 2.4362
H -0.9050 -3.0310 -3.7467
O -0.1631 -3.2277 -1.4141
H 2.6850 -1.8509 1.3824
N -1.1521 0.6663 0.7298
C -1.1783 -1.9962 -3.7184
O -1.7306 -1.4420 -4.8106
N -0.6135 -0.9975 -1.4791
H -0.5611 2.7184 2.8448
H -0.8925 -0.2055 -0.8940
C -0.1981 2.6086 1.8206
H -2.3104 2.3750 1.2104
C -1.0986 -1.0283 -2.7725
C 2.0925 1.3892 2.2090
C 0.8368 -0.8402 1.0098
H 2.5742 2.2395 2.6708
H 0.6316 -2.8613 0.7644
C 0.7921 1.4747 1.7418
C 0.1705 0.3723 1.1620
H -1.8429 0.1436 1.2539
C 2.1458 -0.9193 1.4927

Rotational constants (GHz): 0.793, 0.263, 0.215

**O=S(=O)(CS)NCCO, C3H9NO3S2**

18
O=S(=O)(CS)NCCO
S -1.3585 1.1453 1.9602
H -2.5290 0.5114 1.8153
S -1.4158 0.1735 -0.8787
O -2.6820 -0.3988 -0.5472
N -0.3156 -0.9437 -0.5147
H 3.0312 -0.7512 -0.0150
H 0.9392 0.2111 1.5927
H 1.8886 -1.7135 0.9194
C 1.0873 -0.8738 -0.8930
O -1.1289 0.6836 -2.1793
H -0.6304 -1.6451 0.1348
H -0.1522 1.9199 0.0757
C 1.9966 -0.8041 0.3198
H 1.3460 -1.7429 -1.5007
C -1.1680 1.5568 0.2204
H 1.2138 0.0120 -1.5122
O 1.7581 0.3462 1.1043
H -1.8806 2.3133 -0.1015

Rotational constants (GHz): 1.366, 1.117, 0.734

**NN[C@H](C(=O)O)C1CC1, C5H10N2O2**

19
NN[C@H](C(=O)O)C1CC1
O 0.7821 1.4104 1.8158
H 2.3215 -0.8192 0.5662
C 2.1215 -0.6129 -0.4743
H -3.4025 -0.6344 0.5321
H 0.8065 2.3258 2.1223
C -0.2996 -0.0379 0.2607
H -2.8664 0.8918 0.8241
N -2.5914 -0.0832 0.7701
C 1.1982 -1.5397 -1.2137
H 0.7682 -2.3673 -0.6701
H 1.3973 -1.7315 -2.2563
H 0.6425 0.5625 -1.6249
H -0.1071 -0.7748 1.0405
N -1.6255 -0.2739 -0.2686
O -0.8523 2.2945 0.5636
H -1.7876 0.3869 -1.0220
C 0.7323 -0.1676 -0.8301
C -0.1813 1.3445 0.8815
H 2.9439 -0.1740 -1.0171

Rotational constants (GHz): 2.160, 1.366, 0.960